# Vibrations of c1cncc(/N=N/[C@@]23CC[C@H]2CCO3)c1, C11H13N3O, computed (gas phase, harmonic)

Vibrational wavenumbers, cm⁻¹: 17, 64, 89, 103, 168, 240, 251, 278, 305, 343, 391, 407, 465, 518, 546, 584, 605, 630, 682, 686, 718, 794, 813, 825, 847, 855, 891, 909, 927, 950, 952, 985, 996, 1006, 1010, 1041, 1056, 1099, 1107, 1119, 1154, 1160, 1199, 1208, 1214, 1215, 1225, 1240, 1247, 1261, 1274, 1287, 1306, 1350, 1375, 1442, 1455, 1481, 1497, 1502, 1507, 1517, 1574, 1624, 1635, 3032, 3072, 3078, 3092, 3102, 3123, 3139, 3160, 3173, 3177, 3185, 3202, 3218
Zero-point energy: 604 kJ/mol
Entropy at 298.15 K (vibrations below 60 cm^-1 counted as 60): 455.4 J/(mol K)
Rotational constants (GHz): 1.423, 0.347, 0.315